## Isomers of C7H9NO5, calculated (gas phase, 298.15 K, ±1 kJ/mol)

{"isomer": "C=C(CO/C=C\\[N+](=O)[O-])CC(=O)O", "enthalpy_above_the_lowest_of_these_kj_per_mol": 16.7}
{"isomer": "C=C(CO/C=C/[N+](=O)[O-])CC(=O)O", "enthalpy_above_the_lowest_of_these_kj_per_mol": 0.0}